## Enthalpies of isomers (computed, isolated molecules, 298.15 K, ±0.2 kcal/mol)

### C5H5FN4O2

| isomer | enthalpy above the lowest of these (kcal/mol) |
| --- | --- |
| Cn1cnc(/C=C(/F)[N+](=O)[O-])n1 | 4.9 |
| Cn1cnc(/C=C(\F)[N+](=O)[O-])n1 | 0.0 |

### C14H27N3O3S

| isomer | enthalpy above the lowest of these (kcal/mol) |
| --- | --- |
| CSCCO[C@@]1(NO)CCNC[C@H]2NCC[C@@H]3CO[C@]32C1 | 19.9 |
| CSCCO[C@@]1(NO)CCNC[C@@H]2NCC[C@@H]3CO[C@@]32C1 | 0.0 |
| CSCCO[C@@]1(NO)CCNC[C@@H]2NCC[C@H]3CO[C@@]32C1 | 21.1 |
| CSCCO[C@@]1(NO)CCNC[C@H]2NCC[C@@H]3CO[C@@]32C1 | 2.7 |

### C8H15NO

| isomer | enthalpy above the lowest of these (kcal/mol) |
| --- | --- |
| CCC/C=C\CNC(C)=O | 1.3 |
| CCC/C=C/CNC(C)=O | 0.0 |